## Enthalpies of homolysis of Fc1ccnn1C(F)F (computed, isolated molecules, 298.15 K, ±2 kJ/mol)

bond	radicals formed	enthalpy of homolysis (kJ/mol)
C-N	FC1=CC=N[N]1 + F[CH]F	384.7
C-H	F[C](F)n1nccc1F + [H]	444.1
C-H	Fc1c[c]nn1C(F)F + [H]	490.9
C-F	F[CH]n1nccc1F + [F]	497.9
C-H	Fc1[c]cnn1C(F)F + [H]	511.0
C-F	[F] + FC(F)n1[c]ccn1	533.6